Bond dissociation enthalpy by substituent (calculated, isolated molecules, 298.15 K, from a machine-learned potential, ±0.6 kcal/mol)

substituent  molecule                      product                          bond dissociation enthalpy (kcal/mol)
H            Cc1ccc(C(=O)C=O)cc1           Cc1ccc([C]=O)cc1 + [CH]=O        71.4
carboxy      Cc1ccc(C(=O)C(=O)C(=O)O)cc1   Cc1ccc([C]=O)cc1 + O=[C]C(=O)O   71.5
2-furyl      Cc1ccc(C(=O)C(=O)c2ccco2)cc1  Cc1ccc([C]=O)cc1 + O=[C]c1ccco1  73.3
carbamoyl    Cc1ccc(C(=O)C(=O)C(N)=O)cc1   Cc1ccc([C]=O)cc1 + NC(=O)[C]=O   73.3
amino        Cc1ccc(C(=O)C(N)=O)cc1        Cc1ccc([C]=O)cc1 + N[C]=O        78.3
methoxy      COC(=O)C(=O)c1ccc(C)cc1       CO[C]=O + Cc1ccc([C]=O)cc1       79.2
fluoro       Cc1ccc(C(=O)C(=O)F)cc1        Cc1ccc([C]=O)cc1 + O=[C]F        80.1